Conformers of FCc1cnc[nH]1 (computed, gas phase, atoms numbered as in the SMILES, hydrogens last, ±0.4 kJ/mol)

| conformer | shape | energy above the lowest (kJ/mol) |
| --- | --- | --- |
| 1 | F1-C2-C3-C4 -119° | 0.0 |
| 2 | F1-C2-C3-C4 1° | 14.0 |

12
FCc1cnc[nH]1 conformer 1, 0.0 kJ/mol
F -0.2090 2.2779 1.0494
C -1.0099 1.3058 0.4495
C -0.1886 0.1980 -0.0748
C -0.0100 -0.2867 -1.3418
N 0.8351 -1.3707 -1.3379
C 1.1715 -1.5328 -0.0809
N 0.5722 -0.6214 0.7282
H -1.5576 1.7733 -0.3654
H -1.7125 0.9710 1.2124
H -0.4492 0.0837 -2.2517
H 1.8414 -2.2851 0.2973
H 0.7166 -0.5128 1.7156

12
FCc1cnc[nH]1 conformer 2, 14.0 kJ/mol
F -1.6579 1.4901 1.3285
C -0.4252 1.5017 0.7117
C -0.1608 0.1574 0.1317
C -0.9066 -0.9852 0.0993
N -0.2285 -1.9867 -0.5652
C 0.9080 -1.4520 -0.9265
N 1.0049 -0.1501 -0.5304
H 0.3209 1.7702 1.4616
H -0.4457 2.2754 -0.0577
H -1.8860 -1.1378 0.5134
H 1.6937 -1.9443 -1.4722
H 1.7833 0.4614 -0.6942